# Computed geometry (isolated molecules, Å, at the energy minimum)

## CN(CS[C@H]1CCCC[C@@H]2S[C@H]12)c1nnns1, C10H16N4S3

33
CN(CS[C@H]1CCCC[C@@H]2S[C@H]12)c1nnns1
H 0.100 0.571 -1.074
H 3.642 1.922 -0.495
H -1.637 -3.936 -0.762
C 1.645 2.622 0.065
C -2.461 -0.863 0.009
H 1.138 2.834 2.144
H 3.019 -0.324 -1.146
C -1.192 -1.662 -1.901
H 1.762 -0.800 1.075
C 0.486 0.890 1.558
H 2.031 3.641 0.113
C 0.811 -0.368 0.750
N -1.937 -1.891 -0.686
C 2.223 0.413 -1.161
H -0.865 -3.156 0.629
H 2.459 1.724 1.850
C 1.482 2.045 1.474
N -2.838 -0.977 1.273
N -3.377 0.172 1.726
C 0.873 -0.133 -0.765
C -1.752 -3.163 -0.005
S 0.614 -1.651 -1.742
H 0.379 0.595 2.603
H -1.399 -2.469 -2.603
H 0.674 2.679 -0.430
C 2.597 1.787 -0.752
H 0.045 -1.112 0.970
S 2.337 1.577 -2.543
H -0.496 1.259 1.246
H -1.519 -0.725 -2.351
S -2.787 0.713 -0.598
N -3.432 1.153 0.921
H -2.624 -3.367 0.607

Rotational constants (GHz): 0.529, 0.276, 0.227

## CN(CS[C@H]1CCCC[C@@H]2S[C@@H]12)c1nnns1, C10H16N4S3

33
CN(CS[C@H]1CCCC[C@@H]2S[C@@H]12)c1nnns1
C 0.284 1.431 2.642
C 2.140 0.006 1.219
N -0.120 -0.034 -4.788
H -3.618 -1.196 -2.085
C -0.684 -2.163 -0.782
H 1.995 2.409 3.513
C -0.184 0.351 0.277
C 1.309 0.498 0.107
H 3.361 0.617 2.869
H 1.660 2.887 1.869
H 0.330 -2.124 -1.173
S 0.424 -0.686 -3.306
H 1.652 -0.761 1.806
H -3.285 -2.930 -1.965
C 2.825 1.064 2.033
H 3.550 1.613 1.432
H -0.488 2.382 0.876
N -1.382 -0.138 -4.883
H 0.308 0.442 3.105
N -1.614 -1.664 -1.761
S 2.582 -0.684 -0.402
C 1.710 2.021 2.534
H 1.567 1.498 -0.232
C -1.200 -1.080 -2.899
C -3.028 -1.946 -1.570
C -0.559 1.398 1.349
N -2.038 -0.717 -3.859
H -0.267 2.067 3.337
H -0.920 -3.200 -0.537
H -1.608 1.254 1.614
H -0.725 0.584 -0.642
S -0.740 -1.289 0.808
H -3.236 -1.911 -0.503

Rotational constants (GHz): 0.625, 0.236, 0.205

## CN(CSCCO)c1cnc(S(N)(=O)=O)[nH]1, C7H14N4O3S2

30
CN(CSCCO)c1cnc(S(N)(=O)=O)[nH]1
H 0.918 0.080 3.470
N 0.744 0.269 -0.416
S -2.084 -2.159 1.476
H 2.309 3.699 -2.778
H -0.121 0.006 -0.884
O 0.414 1.073 -3.068
H -0.163 -1.993 0.049
C 1.760 1.011 -0.933
H 1.596 -1.532 3.151
H 2.957 0.526 1.938
H 0.622 3.527 -2.811
C 2.344 0.542 1.056
C -2.944 -0.708 -0.782
H -3.474 0.195 -1.095
C 1.110 -0.048 0.860
N 0.262 -0.772 1.686
H -1.774 -0.599 -2.368
N 1.500 3.200 -2.442
H -0.106 -1.351 3.636
O 2.897 1.318 -3.235
H 0.145 -2.876 1.547
C -2.728 -0.653 0.715
C 0.702 -0.903 3.061
H -2.063 0.171 0.981
H -3.543 -1.582 -1.045
H -3.687 -0.474 1.200
C -0.313 -1.977 1.122
N 2.734 1.207 -0.083
O -1.674 -0.775 -1.430
S 1.663 1.580 -2.579

Rotational constants (GHz): 0.723, 0.273, 0.214

## CN(C[N+](=O)[O-])[C@]12CCCC[C@H]1CCC2, C11H20N2O2

35
CN(C[N+](=O)[O-])[C@]12CCCC[C@H]1CCC2
H -3.456 -0.292 -0.461
H -1.063 1.794 0.136
H 0.850 -1.998 -0.382
C 1.342 -0.904 1.901
H 2.484 -0.069 -0.668
H -1.403 0.345 -2.481
H -1.459 -1.887 0.662
C -0.626 1.120 -0.604
N 0.653 0.156 1.293
H 1.959 -0.542 2.720
H 0.192 2.158 1.715
C 0.575 -1.054 -0.855
O 0.595 -3.130 2.258
H 1.199 2.235 -0.526
H 0.737 0.617 -3.067
N 0.435 -1.961 2.575
H 2.204 1.445 -2.594
H 2.308 -1.021 -2.135
H -1.973 -0.356 1.352
H -2.476 1.474 -1.687
C -0.198 -0.166 0.130
H 0.831 1.227 3.063
C -1.552 -0.819 0.460
C 1.338 0.909 -2.203
H 0.152 2.686 -1.862
C 1.782 -0.346 -1.458
O -0.394 -1.551 3.372
C -1.776 0.660 -1.507
H 1.932 -1.490 1.207
H -2.500 -1.399 -1.416
C 0.168 1.185 2.202
C -2.438 -0.528 -0.766
H -0.112 -1.327 -1.658
C 0.531 1.833 -1.294
H -0.841 0.997 2.576

Rotational constants (GHz): 0.965, 0.477, 0.439

## CN(C[N+](=O)[O-])[C@]12CCCC[C@@H]1CCC2, C11H20N2O2

35
CN(C[N+](=O)[O-])[C@]12CCCC[C@@H]1CCC2
C 0.026 -1.482 -1.146
H 0.452 0.899 2.166
H 1.215 2.544 -1.482
C -1.714 0.842 2.091
C -1.694 0.315 -0.404
C -0.349 0.161 2.243
C 0.475 1.749 -1.497
H -0.273 -0.305 3.227
H 0.449 -1.223 -2.114
H -1.887 0.708 -1.403
C 0.969 -2.398 -0.326
H -0.916 -1.996 -1.339
H 2.522 -0.206 -0.763
H 1.865 -1.486 1.457
O -0.342 1.032 -3.608
H -1.135 -1.480 1.185
C -0.276 -0.252 -0.263
H -2.385 -0.521 -0.275
C 2.100 0.599 -0.158
N 0.693 0.861 -0.428
H 2.665 1.502 -0.379
H 0.648 -3.436 -0.402
H -0.530 2.150 -1.525
H 2.239 0.371 0.895
O 1.762 0.705 -3.182
N 0.647 1.119 -2.896
C -1.964 1.369 0.675
H 0.689 -2.721 1.832
H -1.327 2.239 0.505
H -2.489 0.109 2.335
H -1.817 1.658 2.808
H 1.985 -2.357 -0.711
H -2.997 1.714 0.594
C 0.913 -1.907 1.142
C -0.218 -0.879 1.147

Rotational constants (GHz): 0.902, 0.533, 0.435

## CN(C[N+](=O)[O-])[C@H]1CCC[C@H]1C(F)(F)F, C8H13F3N2O2

28
CN(C[N+](=O)[O-])[C@H]1CCC[C@H]1C(F)(F)F
H -0.170 1.479 2.022
H -0.320 -2.334 1.599
C -0.898 1.302 -1.936
F 2.580 -0.258 -2.490
H -0.375 2.176 -2.317
C -0.108 0.423 2.261
F 2.027 1.309 -1.122
N 0.348 -0.357 1.193
C 0.568 -0.567 -1.318
H -1.038 -0.721 -2.718
H 0.507 0.286 3.146
H -1.173 -0.849 -0.162
H -1.720 1.448 0.100
C 0.603 -1.750 1.532
F 2.746 -0.580 -0.376
C 1.977 -0.017 -1.313
C -0.777 1.236 -0.400
H -1.936 1.383 -2.252
H 0.329 0.158 -3.372
H 1.120 -1.796 2.489
H -0.038 1.957 -0.054
H 0.686 -1.647 -1.411
O -2.216 -0.680 2.128
H 1.254 -2.195 0.784
C -0.263 0.004 -2.474
N -1.535 0.101 2.773
C -0.299 -0.187 -0.101
O -1.881 0.675 3.790

Rotational constants (GHz): 1.113, 0.384, 0.337